Conformers of C=CCC[C@@H](CN)B(O)O (calculated, gas phase, atoms numbered as in the SMILES, hydrogens last, from a machine-learned potential, ±0.4 kJ/mol)

conformer: shape, ΔE (kJ/mol)
- 1: C1-C2-C3-C4 119°; C2-C3-C4-C5 174°; C3-C4-C5-C6 65°; C4-C5-C6-N7 -177°; C5-C6-N7-H21 67°; hydrogen bond O9-H···N7 1.87 Å, 0.0
- 2: C1-C2-C3-C4 -108°; C2-C3-C4-C5 -61°; C3-C4-C5-C6 163°; C4-C5-C6-N7 -173°; C5-C6-N7-H21 69°; hydrogen bond O9-H···N7 1.86 Å, 2.1
- 3: C1-C2-C3-C4 117°; C2-C3-C4-C5 170°; C3-C4-C5-C6 59°; C4-C5-C6-N7 -173°; C5-C6-N7-H21 69°; hydrogen bond O9-H···N7 1.87 Å, 13.5